## Computed conformers (gas phase, atoms numbered as in the SMILES, hydrogens last, ±0.004 eV)

### O=C[C@]1(O)CCN[C@H](Cl)[C@@H]1C(F)F

conformer: shape | relative energy (eV)
1: O1-C2-C3-O4 8°; C2-C3-O4-H15 -8°; C8-C10-C11-F12 41°; C2 on C3 axial; O4 on C3 equatorial; Cl9 on C8 axial; C11 on C10 equatorial; hydrogen bond O4-H···O1 1.95 Å | 0.000
2: O1-C2-C3-O4 10°; C2-C3-O4-H15 -5°; C8-C10-C11-F12 -99°; C2 on C3 axial; O4 on C3 equatorial; Cl9 on C8 axial; C11 on C10 equatorial; hydrogen bond O4-H···O1 1.97 Å | 0.091
3: O1-C2-C3-O4 -3°; C2-C3-O4-H15 4°; C8-C10-C11-F12 158°; C2 on C3 equatorial; O4 on C3 axial; Cl9 on C8 equatorial; C11 on C10 axial; hydrogen bond O4-H···O1 1.97 Å | 0.142
4: O1-C2-C3-O4 -7°; C2-C3-O4-H15 7°; C8-C10-C11-F12 105°; C2 on C3 equatorial; O4 on C3 axial; Cl9 on C8 equatorial; C11 on C10 axial; hydrogen bond O4-H···O1 1.93 Å | 0.187
5: O1-C2-C3-O4 6°; C2-C3-O4-H15 -10°; C8-C10-C11-F12 -68°; hydrogen bond O4-H···O1 1.97 Å | 0.188

### O=C[C@]1(O)CCN[C@@H](Cl)[C@H]1C(F)F

1: O1-C2-C3-O4 13°; C2-C3-O4-H15 -12°; C8-C10-C11-F12 -55°; C2 on C3 equatorial; O4 on C3 axial; Cl9 on C8 axial; C11 on C10 equatorial; hydrogen bond O4-H···O1 2.01 Å | 0.000
2: O1-C2-C3-O4 176°; C2-C3-O4-H15 -76°; C8-C10-C11-F12 -57°; C2 on C3 equatorial; O4 on C3 axial; Cl9 on C8 axial; C11 on C10 equatorial | 0.166
3: O1-C2-C3-O4 -4°; C2-C3-O4-H15 24°; C8-C10-C11-F12 -147°; C2 on C3 equatorial; O4 on C3 axial; Cl9 on C8 axial; C11 on C10 equatorial; hydrogen bond O4-H···O1 2.14 Å | 0.254
4: O1-C2-C3-O4 174°; C2-C3-O4-H15 170°; C8-C10-C11-F12 -55°; C2 on C3 equatorial; O4 on C3 axial; Cl9 on C8 axial; C11 on C10 equatorial | 0.265

### N#CC[C@H]1C[C@H]1C1CC1

1: C2-C3-C4-C5 81°; C5-C6-C7-C8 1° | 0.000
2: C2-C3-C4-C5 -151°; C5-C6-C7-C8 -126° | 0.011
3: C2-C3-C4-C5 84°; C5-C6-C7-C8 -120° | 0.028

### N#CC[C@H]1C[C@@H]1C1CC1

1: C2-C3-C4-C5 -36°; C5-C6-C7-C8 -16° | 0.000
2: C2-C3-C4-C5 -153°; C5-C6-C7-C8 -60° | 0.002
3: C2-C3-C4-C5 -35°; C5-C6-C7-C8 -56° | 0.012
4: C2-C3-C4-C5 83°; C5-C6-C7-C8 56° | 0.012
5: C2-C3-C4-C5 85°; C5-C6-C7-C8 -56° | 0.020

### COC(=O)CC(=O)OC(=O)CCC#N

1: C1-O2-C3-O4 1°; O2-C3-C5-C6 174°; C3-C5-C6-O7 135°; C5-C6-O8-C9 -23°; C6-O8-C9-O10 -29° | 0.000
2: C1-O2-C3-O4 0°; O2-C3-C5-C6 169°; C3-C5-C6-O7 103°; C5-C6-O8-C9 157°; C6-O8-C9-O10 146° | 0.095
3: C1-O2-C3-O4 1°; O2-C3-C5-C6 -23°; C3-C5-C6-O7 -117°; C5-C6-O8-C9 22°; C6-O8-C9-O10 22° | 0.103
4: C1-O2-C3-O4 0°; O2-C3-C5-C6 166°; C3-C5-C6-O7 104°; C5-C6-O8-C9 178°; C6-O8-C9-O10 122° | 0.107
5: C1-O2-C3-O4 0°; O2-C3-C5-C6 -174°; C3-C5-C6-O7 -107°; C5-C6-O8-C9 -154°; C6-O8-C9-O10 -155° | 0.131

### CN(C)C/C=C/Br

1: C1-N2-C4-C5 69°; N2-C4-C5-C6 -125° | 0.000
2: C1-N2-C4-C5 162°; N2-C4-C5-C6 -15° | 0.027
3: C1-N2-C4-C5 -64°; N2-C4-C5-C6 -117° | 0.053
4: C1-N2-C4-C5 174°; N2-C4-C5-C6 -113° | 0.076
5: C1-N2-C4-C5 -67°; N2-C4-C5-C6 -1° | 0.176